Proton affinities, calculated (gas phase, 298.15 K, from a machine-learned potential, ±0.6 kcal/mol)

CC(C)(C)CNC(=O)C(O)CCO

ion formed: atom; proton affinity (kcal/mol)
- CC(C)(C)CNC(=[OH+])C(O)CCO: O; 220.2

CC(C)C(CF)C(=O)NCc1ccccc1

- CC(C)C(CF)C(=[OH+])NCc1ccccc1: O; 218.9